Calculated molecules in contact (gas phase, best geometry found, against the relaxed molecules far apart, ±0.004 eV)

pair	binding energy (eV)
[Cl-] (chloride) with c1cnc[nH]1	1.122